A relaxed molecule, calculated positions (Å). Atoms in the order of the SMILES, hydrogens last

## COC(CNC(C)=O)(OC)SC

Bonds of each atom but hydrogen, with their lengths:
C1: O2 1.423, H13 1.089, H14 1.089, H15 1.086
O2: C1 1.423, C3 1.393
C3: O2 1.393, C4 1.530, O9 1.392, S11 1.840
C4: C3 1.530, N5 1.438, H16 1.088, H17 1.089
N5: C4 1.438, C6 1.361, H18 1.006
C6: N5 1.361, C7 1.507, O8 1.220
C7: C6 1.507, H19 1.088, H20 1.085, H21 1.090
O8: C6 1.220
O9: C3 1.392, C10 1.430
C10: O9 1.430, H22 1.085, H23 1.089, H24 1.090
S11: C3 1.840, C12 1.803
C12: S11 1.803, H25 1.087, H26 1.088, H27 1.087

Angles: C1–O2–C3 115°, O2–C3–C4 104°, O2–C3–O9 113°, O2–C3–S11 113°, C4–C3–O9 114°, C4–C3–S11 111°, O9–C3–S11 101°, C3–C4–N5 112°, C4–N5–C6 122°, N5–C6–C7 115°, N5–C6–O8 123°, C7–C6–O8 122°, C3–O9–C10 115°, C3–S11–C12 99°

atom x y z
C1 1.366 0.226 -2.841
O2 0.245 -0.150 -2.050
C3 0.431 -0.066 -0.672
C4 -0.925 -0.455 -0.080
N5 -0.914 -0.434 1.358
C6 -1.602 0.497 2.074
C7 -1.309 0.511 3.552
O8 -2.396 1.271 1.565
O9 0.895 1.178 -0.254
C10 0.034 2.278 -0.559
S11 1.771 -1.167 -0.056
C12 1.245 -2.720 -0.805
H13 1.669 1.251 -2.631
H14 2.212 -0.435 -2.657
H15 1.040 0.140 -3.873
H16 -1.685 0.245 -0.420
H17 -1.188 -1.442 -0.458
H18 -0.162 -0.924 1.812
H19 -0.826 -0.401 3.896
H20 -2.238 0.663 4.092
H21 -0.653 1.355 3.763
H22 0.605 3.167 -0.314
H23 -0.877 2.251 0.037
H24 -0.221 2.288 -1.619
H25 2.066 -3.418 -0.663
H26 0.355 -3.123 -0.327
H27 1.066 -2.587 -1.869